# Proton affinities of C=CC(=O)OC[SiH3], calculated (isolated molecules, 298.15 K, ±0.4 kcal/mol)

ion formed: atom, proton affinity (kcal/mol)
C=CC(=[OH+])OC[SiH3]: O, 199.0
C=CC(=O)[OH+]C[SiH3]: O, 179.6